Computed positions (Å), displacements from the relaxed shape (Å), forces (kJ/mol/Å, ±0.9) and work on the way back, half of force times distance (kJ/mol), distorted molecules. Atoms in the order of the SMILES, hydrogens last

N#CC[C@@](N)(C#N)C=O

atom x y z dx dy dz Fx Fy Fz work
N1 -2.426 -2.028 -0.051 0.000 0.000 0.000 -18.7 -0.8 8.7 0.0
C2 -1.816 -1.099 -0.365 0.000 0.000 0.000 0.2 -96.4 0.5 0.0
C3 -0.954 -0.023 -0.742 0.057 -0.090 -0.025 -220.9 378.1 137.0 25.0
C4 0.294 0.096 0.102 0.000 0.000 0.000 66.5 -52.4 10.8 0.0
N5 -0.004 0.143 1.507 0.000 0.000 0.000 -13.0 -2.4 -8.6 0.0
C6 1.154 -1.038 -0.313 0.000 0.000 0.000 49.0 -12.8 16.2 0.0
N7 1.843 -1.909 -0.638 0.000 0.000 0.000 -6.1 2.0 -1.1 0.0
C8 1.073 1.360 -0.293 0.000 0.000 0.000 -10.2 4.3 -6.9 0.0
O9 1.530 2.112 0.520 0.000 0.000 0.000 -0.4 -4.4 -0.3 0.0
H10 -0.796 0.044 -1.786 0.000 0.000 0.000 39.4 -31.7 -100.0 0.0
H11 -1.575 0.969 -0.482 0.000 0.000 0.000 113.1 -185.9 -52.0 0.0
H12 0.773 0.536 2.021 0.000 0.000 0.000 -0.2 0.7 -3.0 0.0
H13 -0.232 -0.771 1.874 0.000 0.000 0.000 0.4 2.0 -0.5 0.0
H14 1.192 1.515 -1.377 0.000 0.000 0.000 0.8 -0.3 -0.7 0.0

Sum of the work: 25.0 kJ/mol. Energy above the relaxed shape: 27.0 kJ/mol

N#Cc1ccc([C@@H](NCC(=O)O)C(=O)O)cc1

atom x y z dx dy dz Fx Fy Fz work
N1 -3.360 -2.473 4.040 0.000 0.000 0.000 2.8 2.1 -3.9 0.0
C2 -2.767 -1.995 3.166 0.000 0.000 0.000 -3.5 -2.8 4.6 0.0
C3 -2.033 -1.403 2.086 0.000 0.000 0.000 2.1 0.1 -3.0 0.0
C4 -1.147 -2.180 1.336 0.000 0.000 0.000 -0.2 0.2 1.3 0.0
C5 -0.432 -1.601 0.298 0.000 0.000 0.000 -2.6 -1.3 4.6 0.0
C6 -0.596 -0.250 -0.001 0.000 0.000 0.000 5.8 -6.0 -3.8 0.0
C7 0.175 0.370 -1.148 0.000 0.000 0.000 -19.3 21.0 1.6 0.0
N8 1.524 -0.150 -1.221 0.000 0.000 0.000 14.2 48.4 4.1 0.0
C9 2.415 0.400 -0.234 0.000 0.000 0.000 -40.5 -535.4 166.0 0.0
C10 2.823 1.671 -0.122 0.107 -0.207 0.276 -532.3 953.2 -1324.4 309.9
O11 2.358 2.565 -1.317 0.000 0.000 0.000 174.9 -415.4 502.3 0.0
O12 3.462 2.338 0.623 0.000 0.000 0.000 460.1 123.8 701.9 0.0
C13 -0.507 0.098 -2.477 0.000 0.000 0.000 4.1 -0.6 -3.4 0.0
O14 0.032 -0.365 -3.446 0.000 0.000 0.000 -0.9 0.1 4.9 0.0
O15 -1.794 0.480 -2.456 0.000 0.000 0.000 0.8 -2.3 -0.6 0.0
C16 -1.481 0.518 0.751 0.000 0.000 0.000 -0.1 8.4 -2.1 0.0
C17 -2.201 -0.049 1.791 0.000 0.000 0.000 -2.0 -2.1 4.2 0.0
H18 -1.024 -3.227 1.573 0.000 0.000 0.000 -0.4 -0.1 0.0 0.0
H19 0.268 -2.187 -0.281 0.000 0.000 0.000 -0.3 -0.2 -0.5 0.0
H20 0.140 1.462 -1.034 0.000 0.000 0.000 13.0 -2.3 -6.4 0.0
H21 1.879 -0.033 -2.160 0.000 0.000 0.000 6.2 16.7 -1.3 0.0
H22 2.010 0.245 0.767 0.000 0.000 0.000 -22.6 -101.2 35.4 0.0
H23 3.369 -0.127 -0.263 0.000 0.000 0.000 3.5 -81.6 15.1 0.0
H24 3.635 3.270 0.444 0.000 0.000 0.000 -66.2 -19.9 -97.8 0.0
H25 -2.150 0.303 -3.336 0.000 0.000 0.000 2.1 1.0 2.3 0.0
H26 -1.608 1.568 0.518 0.000 0.000 0.000 0.4 -3.3 0.3 0.0
H27 -2.885 0.546 2.379 0.000 0.000 0.000 0.9 -0.8 -1.4 0.0

Sum of the work: 309.9 kJ/mol. Energy above the relaxed shape: 382.7 kJ/mol